# Electron affinities of radicals (calculated, isolated molecules, 298.15 K, from a machine-learned potential, ±1.8 kJ/mol)

radical	anion	electron affinity (kJ/mol)
C#CC(C)C[NH]	C#CC(C)C[NH-]	97
C[C]1CC(C)OC1=O	C[C-]1CC(C)OC1=O	146
CC([O])=CC1CO1	CC([O-])=CC1CO1	198
[C]#CC(C)CN	[C-]#CC(C)CN	297
[NH]C(=O)C1=NOCC1	[NH-]C(=O)C1=NOCC1	309